Conformers of C#C[C@H]1C[C@H](CCO)[C@@H](O)C1, calculated (gas phase, atoms numbered as in the SMILES, hydrogens last, machine-learned potential, ±0.4 kJ/mol):

conformer: shape | ΔE (kJ/mol)
1: C4-C5-C6-C7 168°; C5-C6-C7-O8 65°; C6-C7-O8-H21 -69°; C5-C9-O10-H23 61°; hydrogen bond O8-H···O10 1.99 Å | 0.0
2: C4-C5-C6-C7 175°; C5-C6-C7-O8 71°; C6-C7-O8-H21 67°; C5-C9-O10-H23 -64°; hydrogen bond O10-H···O8 1.87 Å | 3.3
3: C4-C5-C6-C7 174°; C5-C6-C7-O8 74°; C6-C7-O8-H21 -65°; C5-C9-O10-H23 177°; hydrogen bond O8-H···O10 1.86 Å | 5.5
4: C4-C5-C6-C7 -169°; C5-C6-C7-O8 -48°; C6-C7-O8-H21 -59°; C5-C9-O10-H23 -39°; hydrogen bond O10-H···O8 2.01 Å | 8.3
5: C4-C5-C6-C7 -170°; C5-C6-C7-O8 -52°; C6-C7-O8-H21 78°; C5-C9-O10-H23 179°; hydrogen bond O8-H···O10 2.06 Å | 8.6